Reaction enthalpies from bond strengths, computed (isolated molecules, 298.15 K, bond dissociation enthalpies in kJ/mol, ±2 kJ/mol)

CC(C)C1(F)CCCO1 + hydrogen ([H][H]) → methane (C) + CCC1(F)CCCO1
Broken: C-C in CC(C)C1(F)CCCO1 377, H-H in hydrogen ([H][H]) 435
Formed: C-H in methane (C) 438, C-H in CCC1(F)CCCO1 421
ΔH = 812 - 859 = -47 kJ/mol